Computed bonds broken and formed (isolated molecules, 298.15 K, bond dissociation enthalpies in kcal/mol, ±0.6 kcal/mol)

COC(=O)C(C)(C)CNC(C)=O + methane (C) → N-methylacetamide (CNC(C)=O) + COC(=O)C(C)(C)C: ΔH 7.3 kcal/mol
  broken: N-C in COC(=O)C(C)(C)CNC(C)=O 99.2, C-H in methane (C) 104.7
  formed: N-C in N-methylacetamide (CNC(C)=O) 94.3, C-H in COC(=O)C(C)(C)C 102.3